## Reaction enthalpies from bond strengths (calculated, isolated molecules, 298.15 K, bond dissociation enthalpies in kcal/mol, from a machine-learned potential, ±0.6 kcal/mol)

CSc1cc2cccc(C(=O)O)c2[nH]1 + Cl (hydrogen chloride) → CSc1cc2cccc(Cl)c2[nH]1 + O=CO (formic acid); broken C-C in CSc1cc2cccc(C(=O)O)c2[nH]1 112.3, Cl-H in Cl (hydrogen chloride) 103.0; formed C-Cl in CSc1cc2cccc(Cl)c2[nH]1 98.4, C-H in O=CO (formic acid) 98.4; ΔH 215.3 - 196.8 = 18.5 kcal/mol